**Bond strengths of CSCC(C)(C)CSC1Cc2[nH]ncc2O1, computed (isolated molecules, 298.15 K, from a machine-learned potential, ±0.6 kcal/mol)**

bond	radicals formed	bond dissociation enthalpy (kcal/mol)
C-H	CSCC(C)(C)CSC1Cc2[nH]n[c]c2O1 + hydrogen atom, [H]	118.1
C-H	[CH2]C(C)(CSC)CSC1Cc2[nH]ncc2O1 + hydrogen atom, [H]	103.0
C-H	CSCC(C)(C)[CH]SC1Cc2[nH]ncc2O1 + hydrogen atom, [H]	94.6
C-H	[CH2]SCC(C)(C)CSC1Cc2[nH]ncc2O1 + hydrogen atom, [H]	94.4
N-H	CSCC(C)(C)CSC1CC2=C(C=N[N]2)O1 + hydrogen atom, [H]	93.0
C-H	CS[CH]C(C)(C)CSC1Cc2[nH]ncc2O1 + hydrogen atom, [H]	92.9
C-H	CSCC(C)(C)CS[C]1Cc2[nH]ncc2O1 + hydrogen atom, [H]	88.9
C-C	CSC[C](C)CSC1Cc2[nH]ncc2O1 + methyl radical, [CH3]	86.3
C-H	CSCC(C)(C)CSC1[CH]c2[nH]ncc2O1 + hydrogen atom, [H]	82.8
C-C	CSC[C](C)C + [CH2]SC1Cc2[nH]ncc2O1	80.3
C-C	[CH2]SC + C[C](C)CSC1Cc2[nH]ncc2O1	78.2
C-S	[CH2]C(C)(C)CSC + [S]C1Cc2[nH]ncc2O1	77.9
C-S	C[S] + [CH2]C(C)(C)CSC1Cc2[nH]ncc2O1	75.2
C-S	methyl radical, [CH3] + CC(C)(C[S])CSC1Cc2[nH]ncc2O1	73.0
C-S	CSCC(C)(C)C[S] + [CH]1Cc2[nH]ncc2O1	69.3